## Calculated isomers (gas phase, 298.15 K)

### C17H23ClN5P (±0.015 eV)

isomer,ΔH relative to the lowest isomer listed (eV)
C#CC[C@H](c1nccc(N)c1P(C)C)[C@H](Cl)[C@@H](CC)n1ccnn1,0.099
C#CC[C@H](c1nccc(N)c1P(C)C)[C@@H](Cl)[C@H](CC)n1ccnn1,0.127
C#CC[C@H](c1nccc(N)c1P(C)C)[C@H](Cl)[C@H](CC)n1ccnn1,0.197
C#CC[C@H](c1nccc(N)c1P(C)C)[C@@H](Cl)[C@@H](CC)n1ccnn1,0.000

### C4H6N2OS (±0.016 eV)

isomer,ΔH relative to the lowest isomer listed (eV)
CCOc1cnns1,1.234
CCOc1ncns1,0.000
NCc1cc(S)no1,1.286
Cc1snnc1CO,0.723
OCCc1csnn1,0.713
CSc1cc(N)on1,1.055
COc1cnsc1N,0.629
CCSc1nnco1,0.695

### C13H17NO3 (±0.012 eV)

isomer,ΔH relative to the lowest isomer listed (eV)
CC[C@H]1CC[C@H]1[C@@H](O)C(=O)Oc1ccccn1,0.078
CC[C@H]1CC[C@H]1[C@H](O)C(=O)Oc1ccccn1,0.096
CC[C@H]1CC[C@@H]1[C@@H](O)C(=O)Oc1ccccn1,0.002
CC[C@H]1CC[C@@H]1[C@H](O)C(=O)Oc1ccccn1,0.000

### C9H7N5O2 (±0.03 eV)

isomer,ΔH relative to the lowest isomer listed (eV)
O=C(OCc1ccnnn1)c1cccnn1,1.111
NC(=O)O/N=C/c1cccc2ncnnc12,0.000
CC(=O)c1nc2nncnc2cc1/C=N/O,0.950
O[C@H](c1noc2ccccc12)n1ncnn1,0.643
O[C@H](c1ncon1)c1cccc2nn[nH]c12,0.056
c1ncc(OCc2cnnc3oncc23)[nH]1,1.267

### C10H9NS (±0.02 eV)

isomer,ΔH relative to the lowest isomer listed (eV)
N#C[C@H]1CSCc2ccccc21,0.543
Cc1ccc2ccc(S)cc2n1,0.000
Cc1ncccc1-c1cccs1,0.492
CSc1ccc2ncccc2c1,0.309

### C10H8F3N (±0.01 eV)

isomer,ΔH relative to the lowest isomer listed (eV)
C=C(/C=C\c1ccncc1)C(F)(F)F,0.176
C=C(/C=C/c1ccncc1)C(F)(F)F,0.000